## Computed conformers (gas phase, atoms numbered as in the SMILES, hydrogens last, machine-learned potential, ±0.4 kJ/mol)

### O=C(/C=C\[C@@H](O)C(F)F)Cc1ccccc1

conformer  shape                                                                                                                        energy above the lowest (kJ/mol)
1          O1-C2-C3-C4 -16°; C3-C4-C5-O6 69°; C4-C5-O6-H20 -70°; C4-C5-C7-F8 -54°; O1-C2-C10-C11 118°; hydrogen bond O6-H···O1 1.93 Å   0.00
2          O1-C2-C3-C4 -17°; C3-C4-C5-O6 69°; C4-C5-O6-H20 -73°; C4-C5-C7-F8 169°; O1-C2-C10-C11 -112°; hydrogen bond O6-H···O1 1.94 Å  2.23
3          O1-C2-C3-C4 18°; C3-C4-C5-O6 156°; C4-C5-O6-H20 173°; C4-C5-C7-F8 -56°; O1-C2-C10-C11 113°                                   2.41
4          O1-C2-C3-C4 -18°; C3-C4-C5-O6 71°; C4-C5-O6-H20 -73°; C4-C5-C7-F8 169°; O1-C2-C10-C11 118°; hydrogen bond O6-H···O1 1.95 Å   2.69
5          O1-C2-C3-C4 2°; C3-C4-C5-O6 -45°; C4-C5-O6-H20 58°; C4-C5-C7-F8 170°; O1-C2-C10-C11 115°; hydrogen bond O6-H···O1 1.79 Å     5.37

### O=C(/C=C/[C@@H](O)C(F)F)Oc1ccccc1

conformer  shape                                                                                      energy above the lowest (kJ/mol)
1          O1-C2-C3-C4 -1°; C3-C4-C5-O6 1°; C4-C5-O6-H20 -177°; C4-C5-C7-F8 179°; O1-C2-O10-C11 -1°   0.00
2          O1-C2-C3-C4 -180°; C3-C4-C5-O6 0°; C4-C5-O6-H20 -177°; C4-C5-C7-F8 62°; O1-C2-O10-C11 2°   2.31
3          O1-C2-C3-C4 0°; C3-C4-C5-O6 8°; C4-C5-O6-H20 62°; C4-C5-C7-F8 -62°; O1-C2-O10-C11 0°       3.66
4          O1-C2-C3-C4 177°; C3-C4-C5-O6 9°; C4-C5-O6-H20 61°; C4-C5-C7-F8 -62°; O1-C2-O10-C11 -1°    5.51
5          O1-C2-C3-C4 -2°; C3-C4-C5-O6 137°; C4-C5-O6-H20 177°; C4-C5-C7-F8 -175°; O1-C2-O10-C11 2°  5.92

### O=C(/C=C/[C@@H](O)C1CC1)C(F)F

conformer  shape                                                                                       energy above the lowest (kJ/mol)
1          O1-C2-C3-C4 -2°; C3-C4-C5-O6 -4°; C4-C5-O6-H16 167°; C4-C5-C7-C8 158°; O1-C2-C10-F11 121°   0.00
2          O1-C2-C3-C4 178°; C3-C4-C5-O6 -4°; C4-C5-O6-H16 167°; C4-C5-C7-C8 86°; O1-C2-C10-F11 -120°  0.72
3          O1-C2-C3-C4 -1°; C3-C4-C5-O6 -9°; C4-C5-O6-H16 -62°; C4-C5-C7-C8 84°; O1-C2-C10-F11 -120°   4.59
4          O1-C2-C3-C4 -1°; C3-C4-C5-O6 -5°; C4-C5-O6-H16 87°; C4-C5-C7-C8 24°; O1-C2-C10-F11 -120°    5.09
5          O1-C2-C3-C4 178°; C3-C4-C5-O6 -9°; C4-C5-O6-H16 -63°; C4-C5-C7-C8 84°; O1-C2-C10-F11 121°   5.39

### O=C(/C=C\[C@@H](O)C1CC1)C(F)F

conformer  shape                                                                                                                         energy above the lowest (kJ/mol)
1          O1-C2-C3-C4 -17°; C3-C4-C5-O6 72°; C4-C5-O6-H16 -73°; C4-C5-C7-C8 -158°; O1-C2-C10-F11 -120°; hydrogen bond O6-H···O1 2.01 Å  0.00
2          O1-C2-C3-C4 13°; C3-C4-C5-O6 141°; C4-C5-O6-H16 165°; C4-C5-C7-C8 92°; O1-C2-C10-F11 120°                                     1.18
3          O1-C2-C3-C4 3°; C3-C4-C5-O6 -49°; C4-C5-O6-H16 65°; C4-C5-C7-C8 154°; O1-C2-C10-F11 -118°; hydrogen bond O6-H···O1 1.86 Å     3.87
4          O1-C2-C3-C4 16°; C3-C4-C5-O6 135°; C4-C5-O6-H16 -67°; C4-C5-C7-C8 87°; O1-C2-C10-F11 123°                                     4.40

### O=C(/C=C\[C@@H](O)C1CC1)C1CC1

conformer  shape                                                                                                                        energy above the lowest (kJ/mol)
1          O1-C2-C3-C4 -17°; C3-C4-C5-O6 70°; C4-C5-O6-H16 -70°; C4-C5-C7-C8 -156°; O1-C2-C10-C11 -34°; hydrogen bond O6-H···O1 1.93 Å  0.00
2          O1-C2-C3-C4 -5°; C3-C4-C5-O6 -42°; C4-C5-O6-H16 61°; C4-C5-C7-C8 83°; O1-C2-C10-C11 -33°; hydrogen bond O6-H···O1 1.80 Å     4.16
3          O1-C2-C3-C4 15°; C3-C4-C5-O6 153°; C4-C5-O6-H16 -168°; C4-C5-C7-C8 -75°; O1-C2-C10-C11 34°                                   9.26
4          O1-C2-C3-C4 -7°; C3-C4-C5-O6 -41°; C4-C5-O6-H16 62°; C4-C5-C7-C8 84°; O1-C2-C10-C11 -145°; hydrogen bond O6-H···O1 1.80 Å    11.97
5          O1-C2-C3-C4 23°; C3-C4-C5-O6 136°; C4-C5-O6-H16 166°; C4-C5-C7-C8 90°; O1-C2-C10-C11 143°                                    12.75

### O=C(/C=C/[C@@H](O)C1CC1)C1CCC1

conformer  shape                                                                                        energy above the lowest (kJ/mol)
1          O1-C2-C3-C4 -2°; C3-C4-C5-O6 -3°; C4-C5-O6-H17 168°; C4-C5-C7-C8 88°; O1-C2-C10-C11 -2°      0.00
2          O1-C2-C3-C4 178°; C3-C4-C5-O6 -4°; C4-C5-O6-H17 168°; C4-C5-C7-C8 156°; O1-C2-C10-C11 -104°  0.55
3          O1-C2-C3-C4 180°; C3-C4-C5-O6 -3°; C4-C5-O6-H17 168°; C4-C5-C7-C8 86°; O1-C2-C10-C11 1°      0.74
4          O1-C2-C3-C4 -176°; C3-C4-C5-O6 129°; C4-C5-O6-H17 165°; C4-C5-C7-C8 88°; O1-C2-C10-C11 95°   3.41